Calculated electron affinities of radicals (gas phase, 298.15 K, ±3 kJ/mol)

{"radical": "O=[N+]([O-])C1CCC2CC[N]CC21OCCl", "anion": "O=[N+]([O-])C1CCC2CC[N-]CC21OCCl", "electron_affinity_kj_per_mol": 166}
{"radical": "O=[N+]([O-])C1(F)CC[N]S1", "anion": "O=[N+]([O-])C1(F)CC[N-]S1", "electron_affinity_kj_per_mol": 173}
{"radical": "O=[N+]([O-])C1(CC[N]c2noc3c2SCCC3)CCCOC1", "anion": "O=[N+]([O-])C1(CC[N-]c2noc3c2SCCC3)CCCOC1", "electron_affinity_kj_per_mol": 235}
{"radical": "[O]Nc1cnnc(C(O)[N+](=O)[O-])c1CO", "anion": "O=[N+]([O-])C(O)c1nncc(N[O-])c1CO", "electron_affinity_kj_per_mol": 264}
{"radical": "O=[N+]([O-])C(O)c1nncc([N]O)c1CO", "anion": "O=[N+]([O-])C(O)c1nncc([N-]O)c1CO", "electron_affinity_kj_per_mol": 287}
{"radical": "O=[N+]([O-])C1([S])CNCS1", "anion": "O=[N+]([O-])C1([S-])CNCS1", "electron_affinity_kj_per_mol": 290}